Calculated positions (Å), a relaxed molecule. Atoms in no particular order

atom x y z
H1 -1.526 -3.009 1.802
C2 -0.497 0.974 -2.519
C3 1.077 0.741 1.064
H4 0.780 2.400 -2.604
C5 0.483 1.287 -0.228
C6 -0.179 -1.405 2.025
H7 -0.860 0.224 -3.219
H8 -0.155 -3.339 2.859
C9 -0.031 0.299 -1.244
H10 0.768 -0.418 -1.452
O11 0.553 1.659 -3.173
C12 -0.869 -2.576 2.554
O13 0.481 2.483 -0.432
C14 0.398 -0.437 1.595
H15 -0.837 -0.275 -0.780
H16 2.119 0.493 0.838
H17 1.089 1.554 1.787
H18 -1.472 -2.309 3.419
H19 -1.322 1.654 -2.294

Bonds of each atom but hydrogen, with their lengths:
C2: H7 1.088, C9 1.516, O11 1.414, H19 1.093
C3: C5 1.523, C14 1.460, H16 1.095, H17 1.088
C5: C3 1.523, C9 1.508, O13 1.213
C6: C12 1.458, C14 1.206
C9: C2 1.516, C5 1.508, H10 1.094, H15 1.093
O11: C2 1.414, H4 0.961
C12: H1 1.088, C6 1.458, H8 1.089, H18 1.088
O13: C5 1.213
C14: C3 1.460, C6 1.206

Double bond: C5=O13
Triple bond: C6#C14

SMILES: CC#CCC(=O)CCO

Atoms in the order of the SMILES: C12, C6, C14, C3, C5, O13, C9, C2, O11